Bonds broken and formed, calculated (isolated molecules, 298.15 K, bond dissociation enthalpies in kcal/mol, ±0.6 kcal/mol):

CC(C)C(O)C=CC1CO1 + CCl -> C + CC(CCl)C(O)C=CC1CO1
Broken: H-C in CC(C)C(O)C=CC1CO1 101.8, C-Cl in CCl 83.6
Formed: H-C in C 104.7, C-Cl in CC(CCl)C(O)C=CC1CO1 84.1
ΔH = 185.4 - 188.8 = -3.4 kcal/mol

O=C(NCBr)NCc1ccccc1 + ClCl -> Cl + O=C(NCBr)NCc1ccc(Cl)cc1
Broken: H-C in O=C(NCBr)NCc1ccccc1 112.8, Cl-Cl in ClCl 57.8
Formed: H-Cl in Cl 103.0, C-Cl in O=C(NCBr)NCc1ccc(Cl)cc1 96.2
ΔH = 170.6 - 199.2 = -28.6 kcal/mol